Computed enthalpies of isomers (gas phase, 298.15 K, ±1.3 kJ/mol):

C6H8O4:

isomer	ΔH relative to the lowest isomer listed (kJ/mol)
OC(O)(O)Cc1ccco1	0
CC#CC(O)(O)CC(=O)O	72
CC#CCC(O)(O)C(=O)O	77
C#CCCC(O)(O)C(=O)O	91
C#C[C@](O)(CC(=O)O)OC	136

C17H16N2OS2:

isomer	ΔH relative to the lowest isomer listed (kJ/mol)
N[C@]1(CCc2ccc3ccccc3c2)c2ncoc2S[C@@H]1S	0
N[C@]1(CCc2ccc3ccccc3c2)c2ncoc2S[C@H]1S	5

C10H20NO3P:

isomer	ΔH relative to the lowest isomer listed (kJ/mol)
COC(=O)[C@]1(N)CC[C@H](OC)[C@H]1P(C)C	0
COC(=O)[C@]1(N)CC[C@@H](OC)[C@H]1P(C)C	7
COC(=O)[C@]1(N)CC[C@@H](OC)[C@@H]1P(C)C	9
COC(=O)[C@]1(N)CC[C@H](OC)[C@@H]1P(C)C	10